Distorted molecules, calculated forces (meV/Å, ±9) and positions (Å). Atoms in the order of the SMILES, hydrogens last

# O=C=C/C=C/[N+](=O)[O-]

Energy above the relaxed shape: 1728 meV

atom Fx Fy Fz x y z
O1 -1687 -353 3291 -2.558 0.762 2.538
C2 2328 1451 -6244 -1.937 0.750 1.605
C3 325 -3795 5569 -1.268 0.854 0.383
C4 -567 4418 -4690 -0.145 -0.122 0.290
C5 2591 -7488 8572 0.555 0.075 -0.890
N6 -1815 1536 3635 1.776 -1.011 -0.998
O7 -827 114 -61 2.054 -1.665 0.010
O8 1176 277 -3344 2.448 -1.017 -1.958
H9 -804 1480 -1381 -1.524 1.505 -0.362
H10 477 -1093 850 0.199 -0.683 1.098
H11 -1198 3454 -6198 0.478 0.465 -1.746

# CP(C)[C@](N)(O)CCCO

Energy above the relaxed shape: 572 meV

atom Fx Fy Fz x y z
C1 699 1342 -486 2.111 -0.654 -1.760
P2 -207 590 529 0.823 -1.674 -0.972
C3 362 -920 -215 -0.296 -1.896 -2.401
C4 -649 -614 -422 -0.121 -0.293 -0.047
N5 -1020 349 -2346 -1.422 -0.856 0.416
O6 1973 -2413 -1492 -0.429 0.779 -0.920
C7 -65 1100 552 0.686 0.113 1.171
C8 1459 -949 -229 0.393 1.553 1.735
C9 453 4260 -1882 -1.010 1.745 2.245
O10 691 1324 876 -2.000 1.735 1.199
H11 464 -1181 484 1.672 0.265 -2.265
H12 -286 285 190 2.660 -1.267 -2.495
H13 -773 -453 -462 2.883 -0.282 -1.036
H14 42 -55 64 -1.173 -2.483 -2.131
H15 -157 723 -340 -0.613 -0.964 -2.811
H16 -256 286 322 0.250 -2.476 -3.169
H17 938 645 1717 -1.948 -1.197 -0.452
H18 283 -677 454 -1.307 -1.644 1.012
H19 -1570 1860 1566 -0.927 1.399 -0.462
H20 101 -96 -46 1.747 0.085 0.939
H21 105 -170 203 0.496 -0.624 1.944
H22 -1096 -69 -988 1.159 1.725 2.565
H23 -139 7 542 0.620 2.244 0.904
H24 -882 -2361 2367 -1.222 1.073 2.966
H25 -150 -1383 -626 -1.051 2.787 2.720
H26 -323 -1431 -330 -2.127 0.819 1.006

# O=C(OCO)OCCc1ccccc1

Energy above the relaxed shape: 1620 meV

atom Fx Fy Fz x y z
O1 -605 -1515 -499 1.299 -1.722 1.444
C2 -8069 2204 -1897 2.108 -0.830 1.513
O3 8046 -689 1886 3.214 -0.879 1.958
C4 -816 968 -1752 3.755 -2.294 2.175
O5 -1975 -1178 1829 3.148 -2.807 3.215
O6 3209 -957 1017 1.707 0.466 1.238
C7 -2792 -414 879 0.443 0.708 0.778
C8 -2301 -99 448 0.374 0.456 -0.726
C9 337 2909 -85 -1.039 0.750 -1.222
C10 971 -203 -330 -2.063 -0.151 -1.133
C11 -1908 509 212 -3.325 0.096 -1.596
C12 2207 2963 -904 -3.683 1.352 -2.026
C13 1071 -4681 2044 -2.671 2.412 -2.108
C14 -2837 -2431 -567 -1.348 2.101 -1.651
H15 561 79 22 4.789 -2.127 2.369
H16 359 747 40 3.529 -2.877 1.264
H17 1207 161 214 2.196 -2.953 2.970
H18 1619 1223 -1437 -0.359 0.055 1.375
H19 -122 -701 -591 0.264 1.768 1.075
H20 983 385 -209 1.012 1.101 -1.278
H21 307 -191 -104 0.591 -0.589 -0.903
H22 -62 -1406 454 -1.773 -1.089 -0.765
H23 185 -377 -39 -4.125 -0.622 -1.509
H24 -506 -704 149 -4.628 1.695 -2.410
H25 -542 2113 -750 -2.916 3.341 -2.461
H26 1468 1284 -29 -0.611 2.823 -1.709